**Electron affinities of radicals (calculated, isolated molecules, 298.15 K, ±2 kJ/mol)**

{"radical": "[C]#Cn1c(C#N)nc2nc(C(=O)OC)cc(C#N)c21", "anion": "[C-]#Cn1c(C#N)nc2nc(C(=O)OC)cc(C#N)c21", "electron_affinity_kj_per_mol": 415}
{"radical": "[C]#Cn1cc(NC(=O)c2ncn(CBr)n2)c(C(=O)CC(F)(F)F)c1", "anion": "[C-]#Cn1cc(NC(=O)c2ncn(CBr)n2)c(C(=O)CC(F)(F)F)c1", "electron_affinity_kj_per_mol": 347}
{"radical": "C#Cn1cc([N]C(=O)c2ncn(CBr)n2)c(C(=O)CC(F)(F)F)c1", "anion": "C#Cn1cc([N-]C(=O)c2ncn(CBr)n2)c(C(=O)CC(F)(F)F)c1", "electron_affinity_kj_per_mol": 318}
{"radical": "C#Cn1cc(NC(=O)c2ncn(CBr)n2)c(C(=O)[CH]C(F)(F)F)c1", "anion": "C#Cn1cc(NC(=O)c2ncn(CBr)n2)c(C(=O)[CH-]C(F)(F)F)c1", "electron_affinity_kj_per_mol": 312}
{"radical": "[C]#Cn1cc(P(C)C)nn1", "anion": "[C-]#Cn1cc(P(C)C)nn1", "electron_affinity_kj_per_mol": 358}
{"radical": "[C]#Cn1cccc1C(C)C", "anion": "[C-]#Cn1cccc1C(C)C", "electron_affinity_kj_per_mol": 288}
{"radical": "[C]#Cn1cnc(C)c1", "anion": "[C-]#Cn1cnc(C)c1", "electron_affinity_kj_per_mol": 315}
{"radical": "C#Cn1cnc(C[NH])n1", "anion": "C#Cn1cnc(C[NH-])n1", "electron_affinity_kj_per_mol": 101}
{"radical": "[C]#Cn1cnc(F)c1", "anion": "[C-]#Cn1cnc(F)c1", "electron_affinity_kj_per_mol": 344}
{"radical": "[C]#Cn1cnc(N)c1", "anion": "[C-]#Cn1cnc(N)c1", "electron_affinity_kj_per_mol": 300}
{"radical": "C#Cn1cnc([NH])c1", "anion": "C#Cn1cnc([NH-])c1", "electron_affinity_kj_per_mol": 135}
{"radical": "[C]#Cn1cnc(NO)c1", "anion": "[C-]#Cn1cnc(NO)c1", "electron_affinity_kj_per_mol": 318}
{"radical": "C#Cn1cnc([N]O)c1", "anion": "C#Cn1cnc([N-]O)c1", "electron_affinity_kj_per_mol": 117}
{"radical": "C#Cn1cnc(N[O])c1", "anion": "C#Cn1cnc(N[O-])c1", "electron_affinity_kj_per_mol": 93}
{"radical": "[C]#Cn1cncc1CN", "anion": "[C-]#Cn1cncc1CN", "electron_affinity_kj_per_mol": 340}
{"radical": "C#Cn1cncc1C[NH]", "anion": "C#Cn1cncc1C[NH-]", "electron_affinity_kj_per_mol": 119}